**Vibrations of O=C(Cc1cccc2c1CSCC2)c1ccno1, C14H13NO2S (computed, isolated molecules, harmonic)**

Harmonic vibrations (cm^-1): 17, 38, 59, 70, 89, 130, 151, 165, 188, 246, 274, 345, 355, 392, 416, 451, 481, 489, 517, 536, 593, 610, 638, 650, 668, 692, 728, 768, 780, 812, 827, 839, 884, 886, 919, 923, 929, 934, 949, 973, 980, 991, 1004, 1037, 1042, 1091, 1108, 1155, 1173, 1183, 1184, 1201, 1220, 1235, 1260, 1264, 1291, 1302, 1316, 1324, 1344, 1363, 1365, 1477, 1481, 1492, 1495, 1499, 1502, 1510, 1626, 1635, 1647, 1747, 3034, 3051, 3057, 3070, 3089, 3114, 3129, 3146, 3174, 3187, 3204, 3257, 3294
Zero-point energy: 6.618 eV
Entropy at 298.15 K (vibrations below 60 cm^-1 counted as 60): 519.6 J/(mol K)
Rotational constants (GHz): 0.618, 0.289, 0.242